Reaction enthalpies from bond strengths, computed (isolated molecules, 298.15 K, bond dissociation enthalpies in kJ/mol, from a machine-learned potential, ±2 kJ/mol):

O=CC=CC=CC(F)F + S (hydrogen sulfide) → FC(F)C=CS + C=CC=O (acrolein); broken C-C in O=CC=CC=CC(F)F 494, S-H in S (hydrogen sulfide) 380; formed C-S in FC(F)C=CS 365, C-H in C=CC=O (acrolein) 468; ΔH 874 - 833 = 41 kJ/mol